# Computed bond dissociation enthalpies of O=C(COP(=O)(O)O)OCC(F)(F)F (isolated molecules, 298.15 K, from a machine-learned potential, ±2 kJ/mol)

bond: radicals formed | bond dissociation enthalpy (kJ/mol)
C-F: O=C(COP(=O)(O)O)OC[C](F)F + fluorine atom ([F]) | 531.7
O-P: O=C(CO[P](=O)O)OCC(F)(F)F + hydroxyl radical ([OH]) | 530.1
O-H: [O]P(=O)(O)OCC(=O)OCC(F)(F)F + hydrogen atom ([H]) | 493.3
O-P: [O]CC(=O)OCC(F)(F)F + O=[P](O)O | 489.7
C-O: O=[C]COP(=O)(O)O + [O]CC(F)(F)F | 424.3
C-H: O=C(COP(=O)(O)O)O[CH]C(F)(F)F + hydrogen atom ([H]) | 423.1
C-C: [CH2]OC(=O)COP(=O)(O)O + F[C](F)F | 401.6
C-C: O=[C]OCC(F)(F)F + [CH2]OP(=O)(O)O | 399.7
C-H: O=C([CH]OP(=O)(O)O)OCC(F)(F)F + hydrogen atom ([H]) | 386.3
C-O: [O]C(=O)COP(=O)(O)O + [CH2]C(F)(F)F | 383.3
C-O: [CH2]C(=O)OCC(F)(F)F + [O]P(=O)(O)O | 373.6